## Computed bond strengths (gas phase, 298.15 K, from a machine-learned potential, ±0.5 kcal/mol)

### CON1CCN(SC)CC1

bond	radicals formed	bond dissociation enthalpy (kcal/mol)
C-H	[CH2]ON1CCN(SC)CC1 + [H]	96.6
C-H	CON1[CH]CN(SC)CC1 + [H]	96.5
C-H	[CH2]SN1CCN(OC)CC1 + [H]	94.2
C-H	CON1C[CH]N(SC)CC1 + [H]	93.8
N-S	CON1CC[N]CC1 + C[S]	61.8
C-S	CON1CCN([S])CC1 + [CH3]	58.4
N-O	C[O] + CSN1CC[N]CC1	55.7
C-O	[CH3] + CSN1CCN([O])CC1	54.6

### CON1CCN([N+](=O)[O-])CC1

bond	radicals formed	bond dissociation enthalpy (kcal/mol)
C-H	[CH2]ON1CCN([N+](=O)[O-])CC1 + [H]	97.0
C-H	CON1[CH]CN([N+](=O)[O-])CC1 + [H]	96.3
C-H	CON1C[CH]N([N+](=O)[O-])CC1 + [H]	94.2
C-O	[CH3] + [O]N1CCN([N+](=O)[O-])CC1	55.3
N-O	C[O] + O=[N+]([O-])N1CC[N]CC1	55.3
N-N	CON1CC[N]CC1 + O=[N+][O-]	47.7